# Enthalpies of isomers, calculated (gas phase, 298.15 K, from a machine-learned potential, ±0.2 kcal/mol)

## C6H8N4O3S

| isomer | ΔH relative to the lowest isomer listed (kcal/mol) |
| --- | --- |
| O=CS/C(=N/OCCO)c1ncn[nH]1 | 1.8 |
| O=CS/C(=N\OCCO)c1ncn[nH]1 | 0.0 |

## C5H9NO2

| isomer | ΔH relative to the lowest isomer listed (kcal/mol) |
| --- | --- |
| CO/C=C/NC(C)=O | 2.5 |
| CO/C=C\NC(C)=O | 0.0 |